Electron affinities of radicals (calculated, gas phase, 298.15 K, machine-learned potential, ±0.5 kcal/mol)

radical,anion,electron affinity (kcal/mol)
[C]#CCC=CCSC,[C-]#CCC=CCSC,71.6
CN(C)[CH]C=O,CN(C)[CH-]C=O,26.6
NC[N]CCO,NC[N-]CCO,32.9
NCNCC[O],NCNCC[O-],50.0
[C]#CC(C)CC1CC1,[C-]#CC(C)CC1CC1,67.8
N#Cc1cscc1[S],N#Cc1cscc1[S-],64.2
CC[C](O)C(=O)OCN,CC[C-](O)C(=O)OCN,29.2
CCC([O])C(=O)OCN,CCC([O-])C(=O)OCN,54.9
NC1C([S])CSC1(N)O,NC1C([S-])CSC1(N)O,63.1